Calculated conformers (gas phase, atoms numbered as in the SMILES, hydrogens last, ±0.1 kcal/mol)

**CC(C)(C)[C@@H]1[C@@H](C(F)(F)F)c2nnoc2[C@H]1CN**

conformer: shape, ΔE (kcal/mol)
1: C1-C2-C5-C6 60°; C5-C6-C7-F8 -63°; C15-C16-C17-N18 177°; C16-C17-N18-H33 -170°, 0.00
2: C1-C2-C5-C6 -177°; C5-C6-C7-F8 177°; C15-C16-C17-N18 -176°; C16-C17-N18-H33 -73°, 0.77
3: C1-C2-C5-C6 61°; C5-C6-C7-F8 56°; C15-C16-C17-N18 -65°; C16-C17-N18-H33 168°, 1.12
4: C1-C2-C5-C6 61°; C5-C6-C7-F8 -63°; C15-C16-C17-N18 46°; C16-C17-N18-H33 67°, 1.47

**CC(C)(C)[C@H]1[C@H](CO)CCC[C@H]2CCC[C@H]21**

1: C1-C2-C5-C6 -52°; C5-C6-C7-O8 174°; C6-C7-O8-H30 179°, 0.00
2: C1-C2-C5-C6 -52°; C5-C6-C7-O8 177°; C6-C7-O8-H30 -63°, 0.12
3: C1-C2-C5-C6 73°; C5-C6-C7-O8 -65°; C6-C7-O8-H30 -63°, 0.81
4: C1-C2-C5-C6 -51°; C5-C6-C7-O8 -68°; C6-C7-O8-H30 -176°, 1.21
5: C1-C2-C5-C6 176°; C5-C6-C7-O8 171°; C6-C7-O8-H30 -69°, 2.56

**CC(C)(C)[C@H]1[C@H](CO)CCC[C@H]2CCC[C@@H]21**

1: C1-C2-C5-C6 -53°; C5-C6-C7-O8 173°; C6-C7-O8-H30 -177°, 0.00
2: C1-C2-C5-C6 69°; C5-C6-C7-O8 69°; C6-C7-O8-H30 -61°, 0.46
3: C1-C2-C5-C6 -68°; C5-C6-C7-O8 172°; C6-C7-O8-H30 67°, 0.99
4: C1-C2-C5-C6 -54°; C5-C6-C7-O8 71°; C6-C7-O8-H30 -61°, 1.36
5: C1-C2-C5-C6 66°; C5-C6-C7-O8 -57°; C6-C7-O8-H30 72°, 2.57

**CC(C)(C)[C@H]1[C@H](CO)CCC[C@@H]2CCC[C@@H]21**

1: C1-C2-C5-C6 163°; C5-C6-C7-O8 163°; C6-C7-O8-H30 175°, 0.00
2: C1-C2-C5-C6 46°; C5-C6-C7-O8 -67°; C6-C7-O8-H30 -65°, 0.17
3: C1-C2-C5-C6 175°; C5-C6-C7-O8 173°; C6-C7-O8-H30 -177°, 0.54
4: C1-C2-C5-C6 -59°; C5-C6-C7-O8 174°; C6-C7-O8-H30 69°, 2.02
5: C1-C2-C5-C6 46°; C5-C6-C7-O8 160°; C6-C7-O8-H30 173°, 4.11

**CC(C)(C)[C@H]1[C@@H](F)[C@]1(O)F**

1: C1-C2-C5-C6 -148°; C6-C8-O9-H22 -63°, 0.00
2: C1-C2-C5-C6 78°; C6-C8-O9-H22 145°, 1.66

**CC(C)(C)[C@H]1[C@H](N(OC[C@H](O)c2ccncn2)B(O)O)N1C(N)=O**

1: C1-C2-C5-C6 -25°; C5-C6-N7-O8 2°; C6-N7-O8-C9 -101°; N7-O8-C9-C10 -60°; O8-C9-C10-O11 -58°; hydrogen bond O11-H···N17 2.00 Å; hydrogen bond O19-H···O11 1.86 Å, 0.00
2: C1-C2-C5-C6 95°; C5-C6-N7-O8 65°; C6-N7-O8-C9 -126°; N7-O8-C9-C10 -175°; O8-C9-C10-O11 -165°; hydrogen bond O11-H···N17 1.95 Å; hydrogen bond O19-H···O24 1.75 Å, 2.61
3: C1-C2-C5-C6 98°; C5-C6-N7-O8 -10°; C6-N7-O8-C9 -111°; N7-O8-C9-C10 -138°; O8-C9-C10-O11 65°; hydrogen bond O20-H···O11 1.92 Å, 4.75
4: C1-C2-C5-C6 95°; C5-C6-N7-O8 -10°; C6-N7-O8-C9 98°; N7-O8-C9-C10 67°; O8-C9-C10-O11 50°; hydrogen bond O11-H···O20 1.96 Å, 8.51
5: C1-C2-C5-C6 95°; C5-C6-N7-O8 -12°; C6-N7-O8-C9 97°; N7-O8-C9-C10 77°; O8-C9-C10-O11 -173°; hydrogen bond O19-H···O8 2.21 Å, 11.21